**Bonds broken and formed, computed (gas phase, 298.15 K, bond dissociation enthalpies in kJ/mol, machine-learned potential, ±2 kJ/mol)**

CC(=O)Oc1cc(N)ccn1 + O -> CC(=O)O + Nc1ccnc(O)c1: ΔH -31 kJ/mol
  broken: C-O in CC(=O)Oc1cc(N)ccn1 339, O-H in O 496
  formed: C-O in CC(=O)O 457, O-H in Nc1ccnc(O)c1 409

CC(=O)Oc1cc([N+](=O)[O-])ccn1 + CCl -> COc1cc([N+](=O)[O-])ccn1 + CC(=O)Cl: ΔH 22 kJ/mol
  broken: O-C in CC(=O)Oc1cc([N+](=O)[O-])ccn1 343, C-Cl in CCl 350
  formed: O-C in COc1cc([N+](=O)[O-])ccn1 319, C-Cl in CC(=O)Cl 352